Enthalpies of homolysis (computed, gas phase, 298.15 K, ±0.5 kcal/mol):

CN=C(C[N+](=O)[O-])OC

bond: radicals formed, enthalpy of homolysis (kcal/mol)
C-H: [CH2]OC(C[N+](=O)[O-])=NC + hydrogen atom ([H]), 99.0
C-H: CN=C([CH][N+](=O)[O-])OC + hydrogen atom ([H]), 96.8
C-O: CN=[C]C[N+](=O)[O-] + methoxy radical (C[O]), 95.1
C-C: CN=[C]OC + [CH2][N+](=O)[O-], 89.6
C-H: [CH2]N=C(C[N+](=O)[O-])OC + hydrogen atom ([H]), 88.5
C-N: methyl radical ([CH3]) + COC(=[N])C[N+](=O)[O-], 80.0
C-O: CN=C([O])C[N+](=O)[O-] + methyl radical ([CH3]), 71.1
C-N: [CH2]C(=NC)OC + O=[N+][O-], 50.1

CC(=O)CC(C(=O)NCC#N)C(C)C

C-C: [CH2]NC(=O)C(CC(C)=O)C(C)C + [C]#N, 111.3
N-H: CC(=O)CC(C(=O)[N]CC#N)C(C)C + hydrogen atom ([H]), 107.7
C-H: [CH2]C(C)C(CC(C)=O)C(=O)NCC#N + hydrogen atom ([H]), 101.4
C-N: CC(=O)CC([C]=O)C(C)C + N#CC[NH], 99.0
C-H: [CH2]C(=O)CC(C(=O)NCC#N)C(C)C + hydrogen atom ([H]), 96.5
C-H: C[C](C)C(CC(C)=O)C(=O)NCC#N + hydrogen atom ([H]), 95.9
C-H: CC(=O)C[C](C(=O)NCC#N)C(C)C + hydrogen atom ([H]), 93.2
C-H: CC(=O)[CH]C(C(=O)NCC#N)C(C)C + hydrogen atom ([H]), 92.1
C-C: CC(=O)C[CH]C(C)C + N#CCN[C]=O, 91.1
C-C: C[CH]C(CC(C)=O)C(=O)NCC#N + methyl radical ([CH3]), 87.5
C-C: methyl radical ([CH3]) + CC(C)C(C[C]=O)C(=O)NCC#N, 86.3
C-N: CC(=O)CC(C([NH])=O)C(C)C + [CH2]C#N, 86.2
C-C: acetyl radical (C[C]=O) + [CH2]C(C(=O)NCC#N)C(C)C, 85.9
C-H: CC(=O)CC(C(=O)N[CH]C#N)C(C)C + hydrogen atom ([H]), 84.6
C-C: CC(=O)C[CH]C(=O)NCC#N + isopropyl radical (C[CH]C), 83.7
C-C: [CH2]C(C)=O + CC(C)[CH]C(=O)NCC#N, 80.1

CS(=O)(=O)CO[SiH2]CF

O-Si: CS(=O)(=O)C[O] + FC[SiH2], 118.8
C-H: [CH2]S(=O)(=O)CO[SiH2]CF + hydrogen atom ([H]), 105.0
C-F: [CH2][SiH2]OCS(C)(=O)=O + fluorine atom ([F]), 103.7
C-O: [CH2]S(C)(=O)=O + [O][SiH2]CF, 99.5
C-H: CS(=O)(=O)[CH]O[SiH2]CF + hydrogen atom ([H]), 95.7
C-H: CS(=O)(=O)CO[SiH2][CH]F + hydrogen atom ([H]), 94.3
Si-H: CS(=O)(=O)CO[SiH]CF + hydrogen atom ([H]), 93.6
C-Si: CS(=O)(=O)CO[SiH2] + [CH2]F, 86.3
C-S: methyl radical ([CH3]) + O=[S](=O)CO[SiH2]CF, 72.3
C-S: C[S](=O)=O + [CH2]O[SiH2]CF, 69.6